**Acidities (calculated, isolated molecules, 298.15 K, from a machine-learned potential, ±0.03 eV)**

**COC(=O)CC=Cc1cccc(S)c1**

| ion formed | atom | deprotonation enthalpy (eV) |
| --- | --- | --- |
| COC(=O)CC=Cc1cccc([S-])c1 | S | 14.610 |
| COC(=O)[CH-]C=Cc1cccc(S)c1 | C | 14.873 |

**COC(=O)CC=Cc1cccc(SC)c1**

| ion formed | atom | deprotonation enthalpy (eV) |
| --- | --- | --- |
| COC(=O)[CH-]C=Cc1cccc(SC)c1 | C | 14.933 |